## Tautomeric equilibria, computed (isolated molecules, 298.15 K, from a machine-learned potential, ±1.5 kJ/mol)

tautomer A,tautomer B,ΔH (A to B) (kJ/mol),ΔG (A to B) (kJ/mol),B at equilibrium (%)
N#CCOC(O)=CF,N#CCOC(=O)CF,-104.9,-105.7,>99
OC(O)=C1CO1,O=C(O)C1CO1,-163.8,-158.6,>99
C#CC(=C)N,C#CC(C)=N,-15.0,-16.0,>99
C#CC=C(O)NCOC,C#CCC(=O)NCOC,-72.6,-74.6,>99
C#CCC(O)=NCOC,C#CCC(=O)NCOC,-60.1,-61.9,>99
NN1CC(F)C=C1O,NN1CC(F)CC1=O,-89.7,-93.1,>99
N=CC[SiH3],NC=C[SiH3],-1.2,-1.7,67
C=C(C)CPC=C(C)O,C=C(C)CPCC(C)=O,-33.7,-34.6,>99
C=C(C)CPCC(=C)O,C=C(C)CPCC(C)=O,-55.6,-57.9,>99
OC=CCC(F)F,O=CCCC(F)F,-37.2,-36.7,>99